Geometry and vibrations of O=C(C[C@H]1CO1)[N+](=O)[O-], C4H5NO4, calculated (gas phase, Å, at the energy minimum)

Frequencies (harmonic, cm-1): 34, 58, 80, 144, 257, 348, 379, 399, 433, 512, 663, 741, 810, 850, 878, 947, 969, 1034, 1103, 1129, 1167, 1174, 1246, 1293, 1340, 1358, 1434, 1466, 1538, 1627, 1899, 3065, 3117, 3120, 3159, 3215
Zero-point energy: 61.4 kcal/mol
Entropy at 298.15 K (vibrations below 60 cm^-1 counted as 60): 390.5 J/(mol K)
Rotational constants (GHz): 4.174, 0.903, 0.792

14
O=C(C[C@H]1CO1)[N+](=O)[O-] C4H5NO4
H 0.700 -0.235 -0.982
H -0.122 0.925 1.763
O -2.100 -0.489 0.427
C 0.286 -0.359 0.017
C -1.115 -0.874 -0.096
O -0.033 2.084 -0.001
C 1.317 1.949 0.454
O -0.192 -2.557 -1.485
C 0.312 0.937 0.771
H 1.614 2.659 1.213
H 2.042 1.746 -0.324
H 0.887 -1.128 0.508
O -2.356 -2.542 -1.231
N -1.241 -2.116 -1.035